**Enthalpies of isomers of C15H16N4O2S, computed (isolated molecules, 298.15 K, ±0.3 kcal/mol)**

| isomer | ΔH relative to the lowest isomer listed (kcal/mol) |
| --- | --- |
| COC(=O)C[C@H](c1cccnc1)c1csc(/N=C/[C@@H]2CN2)n1 | 0.0 |
| COC(=O)C[C@H](c1cccnc1)c1csc(/N=C/[C@H]2CN2)n1 | 0.0 |
| COC(=O)C[C@H](c1cccnc1)c1csc(/N=C\[C@@H]2CN2)n1 | 2.3 |
| COC(=O)C[C@H](c1cccnc1)c1csc(/N=C\[C@H]2CN2)n1 | 3.3 |